**Tautomeric equilibria (computed, gas phase, 298.15 K, ±0.6 kcal/mol)**

tautomer A,tautomer B,ΔH (A to B) (kcal/mol),ΔG (A to B) (kcal/mol),B at equilibrium (%)
CC(=O)Nc1ccc(C(C)(C)C)cc1,C=C(O)Nc1ccc(C(C)(C)C)cc1,24.1,24.8,<1
CC(=O)Nc1ccc(C(C)(C)C)cc1,CC(O)=Nc1ccc(C(C)(C)C)cc1,9.9,10.3,<1
CC(=O)Nc1ccc(C(C)=O)cc1,CC(=O)N=C1C=CC(=C(C)O)C=C1,32.5,32.2,<1
CC(=O)Nc1ccc(C(C)=O)cc1,C=C(O)C1C=CC(=NC(C)=O)C=C1,46.3,46.2,<1
CC(=O)Nc1ccc(C(C)=O)cc1,C=C(O)N=C1C=CC(C(=C)O)=CC1,60.2,61.4,<1
CC(=O)Nc1ccc(C(C)=O)cc1,C=C(O)c1ccc(NC(C)=O)cc1,13.0,13.3,<1
CC(=O)Nc1ccc(C2CC2)cc1,CC(O)=Nc1ccc(C2CC2)cc1,10.4,11.0,<1
CC(=O)Nc1ccc(C2CC2)cc1,C=C(O)Nc1ccc(C2CC2)cc1,24.2,24.8,<1
CC(=O)Nc1ccc(CN)cc1,C=C(O)Nc1ccc(CN)cc1,24.3,24.9,<1
CC(=O)Nc1ccc(CN)cc1,CC(O)=Nc1ccc(CN)cc1,10.6,11.1,<1
CC(=O)Nc1ccc(Cl)cc1,C=C(O)Nc1ccc(Cl)cc1,24.1,24.8,<1
CC(=O)Nc1ccc(Cl)cc1,CC(O)=Nc1ccc(Cl)cc1,10.5,11.0,<1
CC(=O)Nc1ccc(N)cc1,C=C(O)Nc1ccc(N)cc1,24.2,24.8,<1
CC(=O)Nc1ccc(N)cc1,CC(O)=Nc1ccc(N)cc1,10.3,10.8,<1
CC(=O)Nc1ccc(O)cc1,CC(=O)NC1=CCC(=O)C=C1,17.6,16.9,<1
CC(=O)Nc1ccc(O)cc1,CC(O)=Nc1ccc(O)cc1,10.5,11.0,<1
CC(=O)Nc1ccc(O)cc1,C=C(O)NC1=CCC(=O)C=C1,41.7,42.0,<1
CC(=O)Nc1ccc(O)cc1,CC(O)=NC1=CCC(=O)C=C1,27.1,27.2,<1
CC(=O)Nc1ccc(OC(C)=O)cc1,C=C(O)Nc1ccc(OC(C)=O)cc1,24.2,24.9,<1
CC(=O)Nc1ccc(OC(C)=O)cc1,C=C(O)Oc1ccc(N=C(C)O)cc1,34.0,34.9,<1
CC(=O)Nc1ccc(OC(C)=O)cc1,CC(=O)Oc1ccc(N=C(C)O)cc1,10.3,10.7,<1
CC(=O)Nc1ccc(OC(C)=O)cc1,C=C(O)Oc1ccc(NC(C)=O)cc1,24.3,24.8,<1
CC(=O)Nc1ccc([N+](=O)[O-])cc1,CC(O)=Nc1ccc([N+](=O)[O-])cc1,9.7,10.0,<1
CC(=O)Nc1ccc([N+](=O)[O-])cc1,C=C(O)Nc1ccc([N+](=O)[O-])cc1,23.6,24.3,<1
CC(=O)Oc1ccc(Br)cc1,C=C(O)Oc1ccc(Br)cc1,24.4,24.7,<1
CC(=O)Oc1ccc(C#N)cc1,C=C(O)Oc1ccc(C#N)cc1,24.5,25.0,<1
CC(=O)Oc1ccc(C(=O)N=[N+]=[N-])cc1,C=C(O)Oc1ccc(C(=O)N=[N+]=[N-])cc1,24.7,25.1,<1